Geometry and vibrations of CC(=O)[C@H]1CCN(Cl)C1, C6H10ClNO (computed, isolated molecules, Å, at the energy minimum)

19
CC(=O)[C@H]1CCN(Cl)C1
O -0.22 -2.41 0.30
H 2.53 -1.20 1.15
C 1.56 -1.46 1.55
C -1.53 0.97 -1.14
H -2.31 0.71 -0.42
H 1.43 -0.09 -0.86
H -0.53 0.77 1.29
H -1.22 -1.16 -1.42
C 0.14 1.03 0.46
N -0.55 1.88 -0.52
C -0.66 -0.23 -1.47
H 1.02 1.53 0.85
C 0.52 -1.47 0.46
Cl -1.34 3.19 0.30
H -1.98 1.45 -2.00
C 0.45 -0.22 -0.40
H 1.30 -0.71 2.30
H -0.22 -0.14 -2.46
H 1.60 -2.44 2.03

Frequencies (harmonic, cm-1): 33, 67, 103, 138, 209, 285, 305, 373, 395, 438, 556, 592, 639, 729, 818, 878, 934, 968, 980, 992, 1004, 1048, 1106, 1118, 1158, 1196, 1214, 1250, 1258, 1301, 1329, 1348, 1352, 1382, 1400, 1473, 1487, 1501, 1511, 1529, 1776, 2977, 3003, 3044, 3062, 3089, 3114, 3122, 3128, 3145, 3165
Zero-point energy: 98.7 kcal/mol
Entropy at 298.15 K (vibrations below 60 cm^-1 counted as 60): 403.8 J/(mol K)
Rotational constants (GHz): 2.917, 0.765, 0.660